**Calculated bonds broken and formed (gas phase, 298.15 K, bond dissociation enthalpies in kJ/mol, from a machine-learned potential, ±2 kJ/mol)**

CC#CC(C)C#N + CCl (chloromethane) → C (methane) + CC#CC(C#N)CCl: ΔH -7 kJ/mol
  broken: H-C in CC#CC(C)C#N 436, C-Cl in CCl (chloromethane) 350
  formed: H-C in C (methane) 438, C-Cl in CC#CC(C#N)CCl 355

CC(=O)Nc1ccc(Oc2ccccc2)cc1 + ClCl (chlorine) → CC(=O)Nc1ccc(Oc2cccc(Cl)c2)cc1 + Cl (hydrogen chloride): ΔH -124 kJ/mol
  broken: C-H in CC(=O)Nc1ccc(Oc2ccccc2)cc1 470, Cl-Cl in ClCl (chlorine) 242
  formed: C-Cl in CC(=O)Nc1ccc(Oc2cccc(Cl)c2)cc1 405, H-Cl in Cl (hydrogen chloride) 431

Fc1ccc(Cl)cn1 + O (water) → Oc1ccc(F)nc1 + Cl (hydrogen chloride): ΔH 5 kJ/mol
  broken: C-Cl in Fc1ccc(Cl)cn1 406, O-H in O (water) 496
  formed: C-O in Oc1ccc(F)nc1 466, Cl-H in Cl (hydrogen chloride) 431